Relaxed molecules: computed positions (Å); atoms in the order of the SMILES, hydrogens last

{"atoms": ["N", "C", "F", "C", "O", "N", "C", "C", "Cl", "H", "H", "H", "H", "H", "H", "H", "H"],
 "positions": [[-2.614, -1.138, -0.748], [-1.636, -0.226, -1.175], [-1.969, 1.114, -0.86], [-0.291, -0.546, -0.526], [0.414, -1.436, -0.959], [0.0, 0.189, 0.573], [1.273, 0.019, 1.236], [2.417, 0.692, 0.506], [2.17, 2.46, 0.44], [-2.749, -1.122, 0.252], [-3.493, -1.01, -1.224], [-1.526, -0.263, -2.254], [-0.511, 1.045, 0.702], [1.19, 0.411, 2.248], [1.484, -1.048, 1.285], [2.485, 0.337, -0.516], [3.357, 0.521, 1.021]]}

SMILES: N[C@@H](F)C(=O)NCCCl

{"atoms": ["C", "C", "C", "C", "N", "C", "O", "C", "O", "C", "H", "H", "H", "H", "H", "H", "H", "H", "H"],
 "positions": [[1.991, 2.116, 3.678], [1.984, 2.064, 2.474], [1.955, 1.957, 1.017], [1.307, 0.676, 0.579], [0.356, 0.676, -0.262], [-0.128, -0.604, -0.645], [0.59, -1.512, -0.979], [-1.643, -0.655, -0.642], [-2.17, -1.911, -0.926], [-2.095, -2.239, -2.302], [2.001, 2.175, 4.738], [2.98, 1.967, 0.637], [1.422, 2.795, 0.573], [1.693, -0.251, 1.008], [-1.982, -0.363, 0.353], [-1.998, 0.113, -1.342], [-2.624, -1.492, -2.901], [-1.061, -2.311, -2.636], [-2.583, -3.202, -2.42]]}

SMILES: C#CC/C=N/C(=O)COC

{"atoms": ["O", "C", "C", "C", "N", "O", "O", "C", "O", "C", "C", "C", "C", "C", "C", "H", "H", "H", "H", "H", "H", "H", "H", "H"],
 "positions": [[-2.216, -1.963, -1.012], [-1.179, -1.365, -1.194], [-1.143, 0.065, -1.614], [-2.281, 0.745, -1.684], [-2.287, 2.146, -2.086], [-1.23, 2.675, -2.393], [-3.382, 2.692, -2.083], [0.157, -2.078, -1.048], [1.238, -1.207, -0.819], [1.265, -0.567, 0.394], [0.332, -0.768, 1.405], [0.458, -0.05, 2.595], [1.493, 0.853, 2.776], [2.42, 1.044, 1.753], [2.31, 0.34, 0.566], [-0.201, 0.539, -1.847], [-3.262, 0.361, -1.457], [0.37, -2.572, -1.996], [0.062, -2.842, -0.276], [-0.484, -1.467, 1.298], [-0.268, -0.207, 3.38], [1.579, 1.406, 3.7], [3.231, 1.747, 1.879], [3.019, 0.474, -0.239]]}

SMILES: O=C(/C=C/[N+](=O)[O-])COc1ccccc1